Reaction thermochemistry (computed, gas phase, 298.15 K, from a machine-learned potential, ±2 kJ/mol)

| reaction | type | heat of reaction (kJ/mol) | Gibbs energy of reaction (kJ/mol) |
| --- | --- | --- | --- |
| CC#CCC(=N)O + [H][H] = CC=CCC(=N)O | hydrogenation of the C#C bond to C=C | -162.2 | -122.4 |
| CC#CCC(=N)O + C = CC#CC + CC(=N)O | exchange of groups with methane | 7.6 | 2.8 |
| CC#CCC(=N)O + ClCl = CC#CC(Cl)C(=N)O + Cl | chlorination of a saturated carbon | -94.6 | -92.6 |
| CC#CCC(=N)O + [H][H] = CC#CCC(N)O | hydrogenation of the C=N bond | -58.1 | -21.5 |
| CC#CCC(=N)O + ClCl = N=C(O)CC#CCCl + Cl | chlorination of a saturated carbon | -99.0 | -95.5 |
| CC#CCC(=N)[N+](=O)[O-] + 3 [H][H] = CC#CCC(=N)N + 2 O | reduction of the nitro group with hydrogen | -496.9 | -483.1 |
| CC#CCC(=N)[N+](=O)[O-] + C = C#CCC(=N)[N+](=O)[O-] + CC | exchange of groups with methane | 31.9 | 32.5 |
| CC#CCC(=N)[N+](=O)[O-] + [H][H] = CC#CCC(N)[N+](=O)[O-] | hydrogenation of the C=N bond | -123.0 | -86.2 |
| CC#CCC(=N)[N+](=O)[O-] + ClCl = CC#CC(Cl)C(=N)[N+](=O)[O-] + Cl | chlorination of a saturated carbon | -92.9 | -90.6 |
| CC#CCC(=N)[N+](=O)[O-] + [H][H] = CC=CCC(=N)[N+](=O)[O-] | hydrogenation of the C#C bond to C=C | -170.2 | -129.8 |
| CC#CCC(=N)[N+](=O)[O-] + C = CC#CC + CC(=N)[N+](=O)[O-] | exchange of groups with methane | -5.3 | -9.9 |
| CC#CCC(=N)[N+](=O)[O-] + ClCl = N=C(CC#CCCl)[N+](=O)[O-] + Cl | chlorination of a saturated carbon | -98.2 | -93.8 |